**Computed reaction enthalpies from bond strengths (gas phase, 298.15 K, bond dissociation enthalpies in kJ/mol, from a machine-learned potential, ±2 kJ/mol)**

CSN1CCC(N(C)C)C1 + hydrogen bromide (Br) → CSN1CCC(Br)C1 + dimethylamine (CNC); broken C-N in CSN1CCC(N(C)C)C1 321, Br-H in hydrogen bromide (Br) 365; formed C-Br in CSN1CCC(Br)C1 290, N-H in dimethylamine (CNC) 393; ΔH 686 - 683 = 3 kJ/mol

C=CC(=C=O)CCCl + bromine (BrBr) → O=C=C(Br)CCCl + C=CBr; broken C-C in C=CC(=C=O)CCCl 438, Br-Br in bromine (BrBr) 192; formed C-Br in O=C=C(Br)CCCl 274, C-Br in C=CBr 334; ΔH 630 - 608 = 22 kJ/mol